Enthalpies of isomers, calculated (gas phase, 298.15 K)

C7H9NO3 (±0.5 kcal/mol)

isomer: ΔH relative to the lowest isomer listed (kcal/mol)
C#CCNC(=O)COC(C)=O: 24.3
C=C/C=N/C(=O)COC(C)=O: 11.1
O=C(Cc1ccco1)NCO: 1.5
C=C(C)/C=N/C(=O)CC(=O)O: 0.0

C6H10N2 (±0.18 kcal/mol)

N#CC[C@@H]1C[C@@H]1CN: 0.8
N#CC[C@@H]1C[C@H]1CN: 0.0

C13H19N3O4S3 (±1 kcal/mol)

C#C[C@@H]1CC[C@@](C)(Sc2nnns2)[C@H](S(C)(=O)=O)C1(OC)OC: 106.4
O=C[C@@H]1N[C@H]2CS[C@@H](C(=O)N[C@H]3CCOC3)C[C@]2(/C(S)=N/O)S1: 46.8
O=C(Oc1ncsn1)[C@H]1CC[C@H](S(=O)(=O)N[C@@H]2CCCS2)CC1: 0.0

C5H11NO3Si (±0.5 kcal/mol)

COCCC(=O)O/N=C\[SiH3]: 94.1
COC(=O)COC(=N)C[SiH3]: 45.9
NCCC(=O)OC(=O)C[SiH3]: 33.3
COC(=O)CNC(=O)C[SiH3]: 28.2
CC(=O)C[SiH2]OCC(N)=O: 0.0

C18H32N2O (±0.3 kcal/mol)

C1C[C@@H]2CCC[C@@H](NC[C@H]3CCO[C@@H]4CCCN[C@@H]34)[C@H]2C1: 7.4
C1C[C@@H]2CCC[C@@H](NC[C@@H]3CCO[C@H]4CCCN[C@@H]34)[C@@H]2C1: 3.7
C1C[C@@H]2CCC[C@@H](NC[C@@H]3CCO[C@@H]4CCCN[C@@H]34)[C@@H]2C1: 2.3
C1C[C@@H]2CCC[C@@H](NC[C@@H]3CCO[C@H]4CCCN[C@H]34)[C@@H]2C1: 0.0

C5H11BrS (±0.3 kcal/mol)

CC(C)CSCBr: 0.9
SCCCCCBr: 0.5
CSC[C@@H](C)CBr: 0.0

C12H11F3 (±0.7 kcal/mol)

C=CC/C=C/c1cccc(C(F)(F)F)c1: 7.7
C=CCc1cccc(/C=C/C(F)(F)F)c1: 6.6
C=C(C)c1cccc(/C=C/C(F)(F)F)c1: 2.5
C=C(C)/C=C/c1cccc(C(F)(F)F)c1: 0.0

C8H14NOP (±0.2 kcal/mol)

CP(C)/C=N\C(=O)CC1CC1: 0.9
CP(C)/C=N/C(=O)CC1CC1: 0.0